**Calculated proton affinities of COCC(C)(C)CN (isolated molecules, 298.15 K, from a machine-learned potential, ±1.9 kJ/mol)**

| ion formed | atom | proton affinity (kJ/mol) |
| --- | --- | --- |
| COCC(C)(C)C[NH3+] | N | 972 |